Geometry, calculated (gas phase, Å, at the energy minimum)

18
C6H8ClN2P
N -2.73 -1.14 0.81
P 1.46 0.67 0.32
H 0.46 1.45 -1.77
C -0.78 -0.19 1.81
C 2.17 -0.64 -0.75
H 0.48 2.73 -0.53
C -2.10 -0.96 -0.34
C -0.23 -0.05 0.54
C -2.05 -0.74 1.89
H -2.55 -0.88 2.84
H -0.24 0.12 2.69
H 1.97 2.31 -1.37
H 3.12 -0.28 -1.15
Cl -2.97 -1.46 -1.75
H 2.36 -1.54 -0.16
C 1.04 1.91 -0.97
H 1.49 -0.88 -1.57
N -0.90 -0.44 -0.55

Structure: CP(C)c1ccnc(Cl)n1